Computed positions (Å), relaxed positions (Å), forces (kJ/mol/Å, ±0.9) and work on the way back, half of force times distance (kJ/mol), distorted molecules. Atoms in the order of the SMILES, hydrogens last

C/N=C(/Cc1ccccc1)C[C@H]1CO1

atom x y z x0 y0 z0 Fx Fy Fz work
C1 -2.249 -2.820 -0.202 -2.249 -2.820 -0.202 -0.1 -2.6 0.3 0.0
N2 -1.441 -2.143 0.794 -1.441 -2.143 0.794 -0.2 1.6 2.8 0.0
C3 -0.322 -1.625 0.477 -0.322 -1.625 0.477 1.0 6.4 -4.7 0.0
C4 0.464 -0.940 1.569 0.464 -0.940 1.569 30.9 12.2 -3.5 0.0
C5 0.642 0.533 1.292 0.642 0.533 1.292 -459.9 -66.7 26.5 0.0
C6 1.731 1.223 1.121 1.906 1.098 1.141 903.4 -663.1 112.1 121.6
C7 2.050 2.454 0.860 2.050 2.454 0.860 -87.1 460.5 -92.2 0.0
C8 0.926 3.259 0.724 0.926 3.259 0.724 -13.1 93.0 -19.0 0.0
C9 -0.342 2.703 0.876 -0.342 2.703 0.876 -2.1 9.0 -2.3 0.0
C10 -0.481 1.351 1.158 -0.481 1.351 1.158 -96.3 -19.1 7.0 0.0
C11 0.303 -1.608 -0.906 0.303 -1.608 -0.906 1.2 -1.2 -0.3 0.0
C12 -0.405 -0.676 -1.855 -0.405 -0.676 -1.855 1.4 1.9 1.3 0.0
C13 0.072 0.684 -2.093 0.072 0.684 -2.093 -3.7 -2.9 -2.4 0.0
O14 0.306 -0.359 -3.051 0.306 -0.359 -3.051 0.2 2.2 1.2 0.0
H15 -3.133 -2.215 -0.403 -3.133 -2.215 -0.403 0.1 0.0 0.1 0.0
H16 -2.596 -3.760 0.222 -2.596 -3.760 0.222 0.3 0.8 -0.6 0.0
H17 -1.748 -3.026 -1.150 -1.748 -3.026 -1.150 0.8 -0.7 -0.2 0.0
H18 1.445 -1.412 1.652 1.445 -1.412 1.652 5.7 2.1 -0.4 0.0
H19 -0.071 -1.094 2.505 -0.071 -1.094 2.505 0.1 5.6 -0.4 0.0
H20 2.784 0.474 1.247 2.784 0.474 1.247 -264.8 185.7 -32.3 0.0
H21 3.037 2.879 0.749 3.037 2.879 0.749 0.5 -39.2 7.7 0.0
H22 1.034 4.312 0.505 1.034 4.312 0.505 -10.5 7.4 -1.5 0.0
H23 -1.221 3.325 0.775 -1.221 3.325 0.775 1.4 -1.3 0.4 0.0
H24 -1.466 0.916 1.270 -1.466 0.916 1.270 -11.4 7.9 -0.7 0.0
H25 0.295 -2.615 -1.329 0.295 -2.615 -1.329 0.6 0.7 -0.4 0.0
H26 1.345 -1.294 -0.836 1.345 -1.294 -0.836 0.0 0.0 1.1 0.0
H27 -1.459 -0.873 -2.014 -1.459 -0.873 -2.014 -2.1 0.2 -0.3 0.0
H28 0.951 1.031 -1.566 0.951 1.031 -1.566 2.1 0.6 -0.6 0.0
H29 -0.627 1.446 -2.413 -0.627 1.446 -2.413 1.5 -1.0 1.1 0.0

Sum of the work: 121.6 kJ/mol. Energy above the relaxed shape: 133.7 kJ/mol

CO/C=C/C=C\C=C/CCl

atom x y z x0 y0 z0 Fx Fy Fz work
C1 1.233 -1.984 -3.139 1.246 -2.002 -3.146 511.3 -46.5 -90.4 4.1
O2 2.376 -2.218 -2.175 2.317 -2.138 -2.228 -213.0 59.0 -225.5 14.6
C3 2.139 -1.559 -1.059 2.152 -1.536 -1.036 11.4 72.6 220.8 3.4
C4 1.053 -0.851 -0.639 1.093 -0.823 -0.613 406.9 -73.1 265.8 10.6
C5 1.139 -0.272 0.751 1.093 -0.241 0.712 -137.5 -105.5 -404.9 9.4
C6 0.141 0.441 1.209 0.114 0.503 1.270 -100.0 240.7 400.6 21.0
C7 -1.143 0.820 0.603 -1.138 0.845 0.626 374.6 -130.7 80.6 0.2
C8 -2.043 1.592 1.090 -2.115 1.617 1.132 -582.3 281.9 90.8 26.4
C9 -2.145 2.299 2.433 -2.087 2.290 2.457 431.5 -6.3 -95.9 11.4
Cl10 -3.279 1.676 3.476 -3.374 1.628 3.528 -267.8 -137.0 171.6 20.5
H11 1.526 -2.537 -4.011 1.546 -2.533 -4.042 30.8 -10.7 -41.6 0.9
H12 1.089 -0.980 -3.407 1.072 -0.950 -3.381 17.7 144.1 8.0 2.1
H13 0.400 -2.400 -2.824 0.334 -2.440 -2.743 -377.9 -178.9 203.9 24.3
H14 2.986 -1.638 -0.356 3.016 -1.691 -0.404 -41.8 -11.3 -43.4 0.7
H15 0.267 -0.657 -1.232 0.239 -0.678 -1.256 -256.1 52.5 -169.5 5.1
H16 1.984 -0.431 1.321 1.980 -0.429 1.306 154.6 -39.3 93.6 -1.1
H17 0.337 0.839 2.289 0.280 0.861 2.277 -59.1 -59.1 -185.7 2.1
H18 -1.256 0.467 -0.346 -1.306 0.437 -0.363 -66.1 -98.5 -236.2 5.1
H19 -3.077 1.731 0.528 -3.011 1.775 0.547 226.7 -32.1 70.3 7.4
H20 -1.172 2.103 2.977 -1.150 2.156 2.984 -79.1 73.5 -73.1 0.8
H21 -2.314 3.368 2.369 -2.300 3.352 2.372 15.4 4.7 -39.8 0.0

Sum of the work: 169.3 kJ/mol. Energy above the relaxed shape: 166.5 kJ/mol